Enthalpies of isomers (computed, gas phase, 298.15 K)

C16H26BN3O3Si (±0.015 eV)

| isomer | enthalpy above the lowest of these (eV) |
| --- | --- |
| C[Si](C)(C)[C@H]1CC[C@H]2[C@H]1CC[C@H]2NC(=O)c1nnccc1B(O)O | 0.626 |
| C[Si](C)(C)[C@H]1CC[C@H]2[C@H]1CC[C@@H]2NC(=O)c1nnccc1B(O)O | 0.434 |
| C[Si](C)(C)[C@H]1CC[C@H]2[C@@H]1CC[C@@H]2NC(=O)c1nnccc1B(O)O | 0.218 |
| C[Si](C)(C)[C@H]1CC[C@H]2[C@@H]1CC[C@H]2NC(=O)c1nnccc1B(O)O | 0.000 |

C9H4ClNO2 (±0.02 eV)

| isomer | enthalpy above the lowest of these (eV) |
| --- | --- |
| N#CC(=O)C(=O)c1ccc(Cl)cc1 | 0.593 |
| N#Cc1ccc(C(=O)C(=O)Cl)cc1 | 0.000 |

C8H17O2P (±0.02 eV)

| isomer | enthalpy above the lowest of these (eV) |
| --- | --- |
| C=CC(CP(C)C)(OC)OC | 1.480 |
| CO[C@](O)(CC1CC1)P(C)C | 1.421 |
| CC(C)CC(=O)[C@H](O)P(C)C | 0.000 |

C16H19NS (±0.03 eV)

| isomer | enthalpy above the lowest of these (eV) |
| --- | --- |
| C(#C[C@H]1C[C@@H]2NCCC[C@H]2CS1)c1ccccc1 | 1.664 |
| C(=C\[C@H]1CCCCCS1)/c1c[nH]c2ccccc12 | 0.631 |
| C[C@H](c1ccccc1)[C@@H]1CCCc2scnc2C1 | 0.051 |
| c1ccc2cc(CN[C@H]3CCCCS3)ccc2c1 | 0.000 |

C11H11N3S2 (±0.011 eV)

| isomer | enthalpy above the lowest of these (eV) |
| --- | --- |
| CSCc1nscc1/N=C\c1cccnc1 | 0.173 |
| CSCc1nscc1/N=C/c1cccnc1 | 0.000 |

C14H17BrN5PS2 (±0.014 eV)

| isomer | enthalpy above the lowest of these (eV) |
| --- | --- |
| C=C[C@](Br)(Cc1nncc2c1CC[C@@H]2[P@](C)CS)c1nnns1 | 0.073 |
| C=C[C@](Br)(Cc1nncc2c1CC[C@H]2[P@](C)CS)c1nnns1 | 0.028 |
| C=C[C@](Br)(Cc1nncc2c1CC[C@H]2[P@@](C)CS)c1nnns1 | 0.014 |
| C=C[C@](Br)(Cc1nncc2c1CC[C@@H]2[P@@](C)CS)c1nnns1 | 0.000 |